## Bonds broken and formed, calculated (gas phase, 298.15 K, bond dissociation enthalpies in kcal/mol, machine-learned potential, ±0.6 kcal/mol)

O=C1CC(Oc2ccccc2)C(=O)O1 + hydrogen fluoride (F) -> O=C1CC(F)C(=O)O1 + phenol (Oc1ccccc1); broken C-O in O=C1CC(Oc2ccccc2)C(=O)O1 57.1, F-H in hydrogen fluoride (F) 136.3; formed C-F in O=C1CC(F)C(=O)O1 100.9, O-H in phenol (Oc1ccccc1) 87.6; ΔH 193.4 - 188.5 = 4.9 kcal/mol